Effects of one substituent (computed, isolated molecules, 298.15 K, machine-learned potential, ±0.02 eV)

**Bond dissociation enthalpy**

substituent,molecule,product,bond dissociation enthalpy (eV)
cyclobutyl,c1ccc(CCPC2CCC2)cc1,c1ccc(CC[P]C2CCC2)cc1 + [H],3.527
trimethylsilyl,C[Si](C)(C)PCCc1ccccc1,C[Si](C)(C)[P]CCc1ccccc1 + [H],3.540
H,PCCc1ccccc1,[PH]CCc1ccccc1 + [H],3.550
propargyl,C#CCPCCc1ccccc1,C#CC[P]CCc1ccccc1 + [H],3.552
nitro,O=[N+]([O-])PCCc1ccccc1,O=[N+]([O-])[P]CCc1ccccc1 + [H],3.532
phenyl,c1ccc(CCPc2ccccc2)cc1,c1ccc(CC[P]c2ccccc2)cc1 + [H],3.379

**Proton affinity**

substituent,molecule,product,proton affinity (eV)
amino,NC(=O)C(=O)c1ccncc1,NC(=O)C(=[OH+])c1ccncc1,8.255
propynyl,CC#CC(=O)C(=O)c1ccncc1,CC#CC(=O)C(=[OH+])c1ccncc1,8.482
cyclobutyl,O=C(C(=O)C1CCC1)c1ccncc1,O=C(C(=[OH+])c1ccncc1)C1CCC1,8.434
H,O=CC(=O)c1ccncc1,O=CC(=[OH+])c1ccncc1,8.149
dimethylphosphino,CP(C)C(=O)C(=O)c1ccncc1,CP(C)C(=O)C(=[OH+])c1ccncc1,8.513
methylsulfonyl,CS(=O)(=O)C(=O)C(=O)c1ccncc1,CS(=O)(=O)C(=O)C(=[OH+])c1ccncc1,8.282
cyclopropyl,O=C(C(=O)C1CC1)c1ccncc1,O=C(C(=[OH+])c1ccncc1)C1CC1,8.446

substituent,molecule,product,proton affinity (eV)
4-methylphenyl,COC(=O)C(=O)c1ccc(C)cc1,COC(=O)C(=[OH+])c1ccc(C)cc1,9.048
cyclopropyl,COC(=O)C(=O)C1CC1,COC(=O)C(=[OH+])C1CC1,8.779
formyl,COC(=O)C(=O)C=O,COC(=O)C(=[OH+])C=O,7.595
propynyl,CC#CC(=O)C(=O)OC,CC#CC(=[OH+])C(=O)OC,8.609
4-chlorophenyl,COC(=O)C(=O)c1ccc(Cl)cc1,COC(=O)C(=[OH+])c1ccc(Cl)cc1,8.828
2-hydroxyethyl,COC(=O)C(=O)CCO,COC(=O)C(=[OH+])CCO,8.476
methoxycarbonyl,COC(=O)C(=O)C(=O)OC,COC(=O)C(=[OH+])C(=O)OC,7.925
H,COC(=O)C=O,COC(=O)C=[OH+],7.747